# Calculated reaction energies (isolated molecules, 298.15 K, ±0.6 kcal/mol)

| reaction | type | ΔH (kcal/mol) |
| --- | --- | --- |
| CC (ethane) + ClCCl (dichloromethane) ⇌ CC(Cl)Cl + C (methane) | reverse of the exchange of groups with methane | -7.2 |
| ClCC(Cl)Cl + Cl (hydrogen chloride) ⇌ CC(Cl)Cl + ClCl (chlorine) | reverse of the chlorination of a saturated carbon | 25.3 |
| N#Cc1cc(C(O)C#N)ccn1 ⇌ N#Cc1cc(C=O)ccn1 + C#N (hydrogen cyanide) | reverse of the addition of hydrogen cyanide to the carbonyl group | 9.8 |
| N#Cc1cc(C(O)O)ccn1 ⇌ N#Cc1cc(C=O)ccn1 + O (water) | reverse of the hydration of the carbonyl group | 6.4 |
| O=C(O)CSCC(O)O ⇌ O=CCSCC(=O)O + O (water) | reverse of the hydration of the carbonyl group | 7.9 |
| N#CC(O)CSCC(=O)O ⇌ O=CCSCC(=O)O + C#N (hydrogen cyanide) | reverse of the addition of hydrogen cyanide to the carbonyl group | 14.4 |